Tautomers (calculated, isolated molecules, 298.15 K, ±0.6 kcal/mol)

| tautomer A | tautomer B | ΔH (A to B) (kcal/mol) | ΔG (A to B) (kcal/mol) |
| --- | --- | --- | --- |
| C[Si](C)(C)C(=O)C=C1C=CNC=C1 | C[Si](C)(C)C(=O)Cc1ccncc1 | -11.7 | -11.8 |
| C[Si](C)(C)C(O)=Cc1ccncc1 | C[Si](C)(C)C(=O)Cc1ccncc1 | -2.6 | -2.8 |
| CC(O)=C1CCCC1Cc1ccccc1 | CC(=O)C1CCCC1Cc1ccccc1 | -9.0 | -9.2 |
| C=C(O)C1CCCC1Cc1ccccc1 | CC(=O)C1CCCC1Cc1ccccc1 | -12.0 | -11.4 |